## Geometry and vibrations (calculated, isolated molecules, Å, at the energy minimum)

### O=C(/C=C/CCl)CF, C5H6ClFO

14
O=C(/C=C/CCl)CF C5H6ClFO
O 0.287 2.093 -0.692
C 0.737 1.160 -0.060
C 0.054 -0.147 0.077
C -1.130 -0.327 -0.512
C -1.964 -1.559 -0.479
Cl -1.263 -2.891 0.465
C 2.073 1.355 0.629
F 2.484 0.230 1.315
H 0.529 -0.925 0.654
H -1.552 0.499 -1.077
H -2.124 -1.933 -1.488
H -2.937 -1.339 -0.045
H 2.822 1.602 -0.122
H 1.984 2.181 1.333

Harmonic vibrations (cm^-1): 35, 66, 95, 134, 211, 216, 267, 491, 547, 550, 591, 740, 769, 921, 954, 1012, 1025, 1026, 1096, 1183, 1207, 1268, 1306, 1320, 1352, 1390, 1471, 1482, 1687, 1754, 3072, 3074, 3123, 3131, 3152, 3229
Zero-point energy: 64.3 kcal/mol
Entropy at 298.15 K (vibrations below 60 cm^-1 counted as 60): 396.7 J/(mol K)
Rotational constants (GHz): 2.888, 0.800, 0.631

### COC(=O)[C@](C)(/C=N/[C@]1(C=O)C[C@H](F)CO1)c1conn1, C12H14FN3O5

35
COC(=O)[C@](C)(/C=N/[C@]1(C=O)C[C@H](F)CO1)c1conn1 C12H14FN3O5
C 3.465 0.252 -1.736
O 2.319 0.860 -1.126
C 2.278 0.739 0.201
O 3.136 0.221 0.864
C 0.991 1.319 0.793
C 1.260 1.807 2.221
C -0.045 0.221 0.840
N 0.142 -0.890 0.263
C -0.888 -1.897 0.325
C -0.256 -3.129 0.980
O -0.339 -4.242 0.530
C -1.478 -2.174 -1.056
C -2.823 -1.487 -0.998
F -2.662 -0.124 -1.269
C -3.208 -1.655 0.450
O -1.984 -1.550 1.175
C 0.438 2.432 -0.044
C -0.613 2.483 -0.895
O -0.691 3.708 -1.413
N 0.384 4.448 -0.840
N 1.007 3.689 -0.060
H 4.377 0.689 -1.340
H 3.369 0.452 -2.796
H 3.464 -0.817 -1.540
H 1.949 2.647 2.204
H 1.697 1.003 2.808
H 0.327 2.132 2.680
H -0.963 0.450 1.383
H 0.252 -2.917 1.934
H -0.845 -1.795 -1.853
H -1.612 -3.248 -1.178
H -3.559 -1.869 -1.700
H -3.661 -2.637 0.607
H -3.883 -0.877 0.798
H -1.342 1.758 -1.211

Harmonic vibrations (cm^-1): 18, 42, 48, 52, 58, 63, 80, 81, 109, 139, 153, 168, 192, 215, 222, 234, 239, 282, 324, 332, 346, 364, 387, 410, 415, 445, 465, 524, 573, 641, 648, 658, 690, 722, 751, 779, 814, 841, 873, 876, 881, 900, 956, 968, 976, 984, 986, 995, 1022, 1034, 1045, 1095, 1112, 1130, 1143, 1154, 1161, 1185, 1209, 1212, 1234, 1246, 1272, 1298, 1304, 1319, 1331, 1350, 1368, 1373, 1398, 1406, 1413, 1441, 1477, 1481, 1495, 1497, 1507, 1507, 1511, 1623, 1718, 1790, 1800, 2972, 3041, 3054, 3068, 3082, 3088, 3123, 3129, 3138, 3152, 3157, 3158, 3184, 3282
Zero-point energy: 166.1 kcal/mol
Entropy at 298.15 K (vibrations below 60 cm^-1 counted as 60): 624.6 J/(mol K)
Rotational constants (GHz): 0.443, 0.237, 0.189

### COC(=O)[C@](C)(/C=N/[C@@]1(C=O)C[C@H](F)CO1)c1conn1, C12H14FN3O5

35
COC(=O)[C@](C)(/C=N/[C@@]1(C=O)C[C@H](F)CO1)c1conn1 C12H14FN3O5
C 3.513 -1.538 0.320
O 2.306 -0.856 0.684
C 1.386 -1.632 1.265
O 1.497 -2.820 1.412
C 0.151 -0.816 1.672
C -0.762 -1.698 2.529
C -0.581 -0.476 0.393
N -0.606 0.695 -0.080
C -1.350 0.954 -1.282
C -2.469 1.948 -0.960
O -2.603 2.501 0.099
C -0.406 1.516 -2.367
C -0.833 0.795 -3.627
F -1.878 1.492 -4.222
C -1.358 -0.514 -3.091
O -2.000 -0.171 -1.866
C 0.578 0.391 2.446
C 0.179 1.685 2.467
O 0.844 2.319 3.434
N 1.699 1.358 4.033
N 1.519 0.262 3.447
H 3.300 -2.331 -0.393
H 3.978 -1.966 1.204
H 4.151 -0.781 -0.121
H -0.247 -1.986 3.442
H -1.662 -1.142 2.788
H -1.035 -2.603 1.990
H -1.096 -1.312 -0.086
H -3.156 2.114 -1.807
H -0.479 2.596 -2.478
H 0.619 1.263 -2.102
H -0.044 0.685 -4.368
H -0.532 -1.211 -2.917
H -2.095 -0.971 -3.745
H -0.525 2.249 1.884

Harmonic vibrations (cm^-1): 11, 26, 31, 52, 56, 66, 74, 78, 94, 128, 147, 163, 190, 198, 223, 250, 258, 298, 327, 339, 343, 357, 378, 397, 420, 438, 479, 524, 572, 636, 648, 672, 725, 732, 758, 796, 810, 830, 870, 884, 887, 896, 934, 970, 984, 990, 995, 1013, 1022, 1034, 1039, 1102, 1108, 1140, 1144, 1153, 1157, 1176, 1185, 1199, 1222, 1254, 1278, 1287, 1308, 1311, 1322, 1338, 1373, 1378, 1397, 1403, 1415, 1436, 1476, 1477, 1494, 1497, 1502, 1507, 1508, 1627, 1728, 1788, 1798, 2972, 3024, 3053, 3066, 3071, 3081, 3114, 3139, 3139, 3140, 3149, 3150, 3183, 3298
Zero-point energy: 166.0 kcal/mol
Entropy at 298.15 K (vibrations below 60 cm^-1 counted as 60): 627.1 J/(mol K)
Rotational constants (GHz): 0.473, 0.207, 0.172

### CCO[C@H]1CCCCC[C@]1(CC)CN, C12H25NO

39
CCO[C@H]1CCCCC[C@]1(CC)CN C12H25NO
C 1.022 -2.197 3.298
C 0.892 -0.888 2.556
O 0.411 -1.164 1.257
C 0.297 0.005 0.445
C 1.642 0.345 -0.206
C 1.855 1.839 -0.432
C 1.035 2.422 -1.574
C -0.471 2.217 -1.438
C -0.927 0.770 -1.673
C -0.896 -0.225 -0.496
C -0.944 -1.659 -1.062
C 0.304 -2.206 -1.742
C -2.182 -0.100 0.341
N -2.418 1.242 0.877
H 0.059 -2.702 3.344
H 1.374 -2.023 4.314
H 1.729 -2.851 2.791
H 1.862 -0.380 2.509
H 0.195 -0.215 3.068
H 0.023 0.843 1.098
H 1.772 -0.192 -1.145
H 2.420 -0.020 0.467
H 1.615 2.374 0.492
H 2.913 2.020 -0.632
H 1.366 1.977 -2.518
H 1.244 3.492 -1.645
H -0.965 2.845 -2.184
H -0.798 2.574 -0.461
H -0.330 0.366 -2.495
H -1.958 0.775 -2.042
H -1.212 -2.336 -0.250
H -1.775 -1.684 -1.775
H 1.116 -2.328 -1.028
H 0.651 -1.566 -2.554
H 0.087 -3.183 -2.172
H -3.016 -0.460 -0.274
H -2.087 -0.781 1.188
H -3.127 1.201 1.595
H -2.780 1.853 0.156

Harmonic vibrations (cm^-1): 55, 70, 87, 116, 131, 136, 185, 211, 225, 239, 257, 259, 271, 288, 319, 335, 340, 362, 392, 406, 453, 463, 503, 549, 612, 714, 777, 811, 818, 824, 852, 870, 882, 912, 920, 954, 977, 995, 1013, 1040, 1048, 1055, 1098, 1106, 1108, 1119, 1133, 1140, 1148, 1169, 1192, 1206, 1224, 1234, 1258, 1274, 1302, 1308, 1317, 1327, 1354, 1360, 1377, 1382, 1391, 1395, 1396, 1403, 1408, 1416, 1422, 1423, 1450, 1484, 1487, 1491, 1492, 1492, 1501, 1505, 1508, 1509, 1513, 1523, 1535, 1661, 2978, 2982, 2998, 3006, 3011, 3014, 3015, 3019, 3032, 3037, 3044, 3047, 3051, 3062, 3067, 3073, 3080, 3090, 3102, 3108, 3124, 3128, 3131, 3505, 3588
Zero-point energy: 228.1 kcal/mol
Entropy at 298.15 K (vibrations below 60 cm^-1 counted as 60): 514.3 J/(mol K)
Rotational constants (GHz): 0.784, 0.522, 0.483

### CCO[C@H]1CCCCC[C@@]1(CC)CN, C12H25NO

39
CCO[C@H]1CCCCC[C@@]1(CC)CN C12H25NO
C 0.186 1.091 -3.657
C 0.904 1.095 -2.329
O 0.094 0.415 -1.394
C 0.682 0.337 -0.099
C 0.637 1.700 0.612
C -0.621 2.521 0.329
C -1.905 1.998 0.963
C -2.218 0.531 0.683
C -1.270 -0.427 1.407
C 0.029 -0.819 0.683
C 1.008 -1.303 1.772
C 2.303 -1.963 1.305
C -0.261 -1.964 -0.302
N -0.696 -3.178 0.391
H -0.769 1.606 -3.571
H 0.785 1.594 -4.415
H -0.002 0.069 -3.982
H 1.875 0.591 -2.407
H 1.094 2.124 -2.003
H 1.736 0.069 -0.245
H 1.504 2.285 0.300
H 0.752 1.545 1.687
H -0.762 2.585 -0.751
H -0.448 3.539 0.683
H -2.734 2.620 0.617
H -1.851 2.134 2.048
H -3.235 0.331 1.026
H -2.207 0.345 -0.393
H -1.015 0.016 2.375
H -1.780 -1.364 1.629
H 0.460 -2.002 2.408
H 1.256 -0.453 2.414
H 2.934 -1.280 0.738
H 2.118 -2.832 0.673
H 2.880 -2.298 2.165
H 0.620 -2.122 -0.936
H -1.065 -1.655 -0.967
H -1.105 -3.823 -0.270
H 0.089 -3.657 0.813

Harmonic vibrations (cm^-1): 48, 67, 105, 116, 134, 152, 164, 203, 221, 234, 249, 266, 279, 283, 313, 326, 352, 358, 372, 415, 449, 494, 505, 580, 650, 711, 774, 797, 824, 835, 847, 851, 882, 891, 926, 959, 965, 981, 1005, 1030, 1035, 1061, 1079, 1084, 1096, 1118, 1128, 1153, 1157, 1170, 1190, 1200, 1221, 1240, 1263, 1277, 1293, 1306, 1315, 1326, 1344, 1364, 1371, 1378, 1385, 1392, 1397, 1404, 1408, 1414, 1421, 1424, 1448, 1483, 1489, 1490, 1492, 1495, 1498, 1501, 1508, 1511, 1514, 1516, 1535, 1662, 2981, 2989, 2992, 3009, 3012, 3017, 3030, 3032, 3034, 3040, 3040, 3046, 3058, 3067, 3071, 3080, 3083, 3087, 3106, 3110, 3115, 3127, 3130, 3512, 3595
Zero-point energy: 228.1 kcal/mol
Entropy at 298.15 K (vibrations below 60 cm^-1 counted as 60): 513.3 J/(mol K)
Rotational constants (GHz): 0.771, 0.558, 0.459

### O=C(Nc1nncs1)N[C@H]1CCC[C@H]2C[C@H]21, C10H14N4OS

30
O=C(Nc1nncs1)N[C@H]1CCC[C@H]2C[C@H]21 C10H14N4OS
O 1.484 0.463 -2.657
C 1.685 0.088 -1.516
N 2.920 -0.542 -1.235
C 3.355 -1.112 -0.073
N 2.692 -1.123 1.050
N 3.369 -1.768 2.054
C 4.515 -2.221 1.666
S 4.897 -1.906 0.010
N 0.847 0.228 -0.480
C -0.477 0.805 -0.661
C -1.467 -0.217 -1.215
C -2.867 0.377 -1.239
C -3.379 0.603 0.181
C -2.367 1.313 1.068
C -1.314 0.517 1.791
C -0.921 1.409 0.645
H 3.498 -0.614 -2.054
H 5.187 -2.756 2.317
H 1.114 -0.159 0.418
H -0.376 1.600 -1.402
H -1.451 -1.118 -0.596
H -1.135 -0.503 -2.213
H -2.840 1.329 -1.776
H -3.552 -0.275 -1.782
H -3.638 -0.361 0.623
H -4.299 1.188 0.152
H -2.743 2.173 1.604
H -1.311 -0.552 1.622
H -1.028 0.818 2.787
H -0.400 2.318 0.913

Harmonic vibrations (cm^-1): 24, 33, 51, 74, 101, 122, 183, 221, 250, 273, 279, 349, 374, 395, 442, 455, 474, 561, 570, 598, 608, 633, 656, 694, 757, 764, 768, 800, 807, 838, 850, 876, 902, 902, 928, 947, 980, 1022, 1037, 1058, 1080, 1088, 1117, 1131, 1140, 1153, 1174, 1210, 1215, 1231, 1248, 1255, 1290, 1296, 1350, 1355, 1379, 1382, 1398, 1404, 1431, 1477, 1491, 1493, 1498, 1503, 1513, 1551, 1592, 1774, 3026, 3032, 3033, 3063, 3081, 3088, 3097, 3136, 3160, 3171, 3229, 3250, 3496, 3647
Zero-point energy: 153.5 kcal/mol
Entropy at 298.15 K (vibrations below 60 cm^-1 counted as 60): 503.4 J/(mol K)
Rotational constants (GHz): 1.046, 0.241, 0.207